**Geometry (computed, gas phase, Å, at the energy minimum)**

17
C6H4N2O4S
O 1.07 -0.19 -2.46
N -1.21 2.61 0.91
O 2.05 -2.05 0.37
C -0.97 -0.55 -0.60
O -0.01 2.83 1.60
C 1.11 -1.40 0.74
H 2.45 0.26 -1.06
N 0.91 1.80 1.41
C -0.99 1.48 0.32
C 0.50 -0.29 -0.12
S -1.77 -1.81 0.42
H -0.98 -0.84 -1.64
H 0.65 -1.54 1.73
C 0.29 0.98 0.62
O -1.70 0.71 -0.51
C 1.43 -0.06 -1.33
H -2.83 -1.94 -0.38

Structure: O=CC1(C=O)c2nonc2O[C@@H]1S

42
C16H19FN3OPS
H 0.04 -2.89 -1.50
H -3.69 0.95 3.82
H 3.13 -0.56 -3.69
N -2.09 -0.34 -0.97
H 5.48 0.32 -4.45
H 0.92 1.02 -3.26
S 4.42 1.88 -1.39
C -0.79 1.40 -1.99
H -0.70 1.08 3.25
C 4.97 0.65 -3.56
O 0.44 -1.32 1.20
C -3.20 -1.27 2.38
C 5.48 1.58 -2.69
C -2.63 -0.92 3.75
N -2.64 -0.97 0.06
H 2.74 -1.45 -0.12
H -0.50 2.43 -1.79
H -3.06 -2.32 2.15
C -2.67 0.59 3.96
C -1.46 0.82 -0.78
C -1.74 1.27 2.97
H -1.49 1.39 -2.82
H -3.21 -1.43 4.53
C 1.85 -1.28 -0.71
P 1.73 0.56 -1.03
H -1.60 -1.27 3.83
H -2.37 0.85 4.98
N -0.12 -2.70 -0.52
C -1.36 1.41 0.48
H -1.88 2.35 2.98
H 6.43 2.10 -2.76
H -0.82 2.34 0.61
C -1.91 0.76 1.56
F 1.98 -2.01 -1.90
C 0.45 0.58 -2.38
H -4.27 -1.08 2.37
C 0.65 -1.77 0.08
H 0.15 -0.43 -2.63
C 3.26 0.75 -1.98
C -2.56 -0.46 1.29
C 3.70 0.18 -3.15
H -1.05 -2.82 -0.16

Structure: NC(=O)[C@@H](F)[P@](CCc1cc2c(nn1)CCCC2)c1cccs1